Bond dissociation enthalpy by substituent, calculated (gas phase, 298.15 K, machine-learned potential, ±0.6 kcal/mol):

substituent,molecule,product,bond dissociation enthalpy (kcal/mol)
H,O=CCCC(=O)c1ccc(Cl)cc1,O=C[CH]CC(=O)c1ccc(Cl)cc1 + [H],91.9
hydroxy,O=C(O)CCC(=O)c1ccc(Cl)cc1,O=C(O)[CH]CC(=O)c1ccc(Cl)cc1 + [H],95.0
cyanomethyl,N#CCC(=O)CCC(=O)c1ccc(Cl)cc1,N#CCC(=O)[CH]CC(=O)c1ccc(Cl)cc1 + [H],94.4
carboxy,O=C(O)C(=O)CCC(=O)c1ccc(Cl)cc1,O=C(O)C(=O)[CH]CC(=O)c1ccc(Cl)cc1 + [H],91.9
silyl,O=C([SiH3])CCC(=O)c1ccc(Cl)cc1,O=C([SiH3])[CH]CC(=O)c1ccc(Cl)cc1 + [H],90.9
difluoromethyl,O=C(CCC(=O)C(F)F)c1ccc(Cl)cc1,O=C(C[CH]C(=O)C(F)F)c1ccc(Cl)cc1 + [H],92.5